Geometry of C/N=C(/C=O)CCl, C4H6ClNO, computed (gas phase, Å, at the energy minimum)

13
C/N=C(/C=O)CCl
C -1.0002 -0.7859 -1.4195
O 1.9988 0.1610 2.1173
H 0.7320 1.8501 0.9969
H -1.1724 0.2741 -1.6079
H -1.9353 -1.2305 -1.0794
H -0.7184 -1.2847 -2.3439
N 0.0100 -1.0753 -0.4239
Cl -1.5873 1.4821 1.0517
H 1.6856 -1.6702 1.3031
C 0.4427 -0.1528 0.3404
H 0.0315 1.7283 -0.6360
C 1.4630 -0.5937 1.3413
C 0.0502 1.2975 0.3599

Rotational constants (GHz): 2.448, 1.848, 1.143